Relaxed molecules, calculated positions (Å). Atoms in the order of the SMILES, hydrogens last

[SiH3][C@@H]1CC[C@H](C2CC2)C1:

Si1: at (-0.98, 3.32, -0.23)
C2: at (0.11, 1.81, -0.05)
C3: at (0.70, 1.31, -1.39)
C4: at (0.81, -0.23, -1.26)
C5: at (0.34, -0.57, 0.17)
C6: at (-0.26, -1.94, 0.31)
C7: at (-0.28, -2.61, 1.65)
C8: at (0.63, -3.12, 0.56)
C9: at (-0.61, 0.58, 0.51)
H10: at (-0.23, 4.46, -0.79)
H11: at (-2.09, 3.00, -1.15)
H12: at (-1.55, 3.72, 1.08)
H13: at (0.93, 2.06, 0.63)
H14: at (0.05, 1.56, -2.23)
H15: at (1.67, 1.78, -1.59)
H16: at (1.81, -0.60, -1.46)
H17: at (0.14, -0.72, -1.97)
H18: at (1.20, -0.50, 0.85)
H19: at (-1.12, -2.11, -0.33)
H20: at (0.18, -2.08, 2.47)
H21: at (-1.14, -3.21, 1.91)
H22: at (1.69, -2.93, 0.66)
H23: at (0.38, -4.06, 0.09)
H24: at (-1.56, 0.42, -0.02)
H25: at (-0.83, 0.65, 1.57)

O=C(O)Cc1nccc(CCO)n1:

O1: at (0.39, -2.95, -0.88)
C2: at (0.18, -2.38, -1.91)
O3: at (-0.26, -3.00, -3.02)
C4: at (0.38, -0.91, -2.17)
C5: at (0.84, -0.20, -0.93)
N6: at (2.15, -0.01, -0.80)
C7: at (2.53, 0.59, 0.33)
C8: at (1.63, 0.99, 1.31)
C9: at (0.28, 0.75, 1.07)
C10: at (-0.78, 1.14, 2.06)
C11: at (-2.08, 1.59, 1.40)
O12: at (-2.78, 0.52, 0.80)
N13: at (-0.11, 0.16, -0.06)
H14: at (-0.36, -3.94, -2.79)
H15: at (-0.57, -0.50, -2.52)
H16: at (1.12, -0.80, -2.96)
H17: at (3.59, 0.76, 0.45)
H18: at (1.97, 1.48, 2.21)
H19: at (-1.00, 0.28, 2.69)
H20: at (-0.39, 1.93, 2.70)
H21: at (-2.74, 2.01, 2.16)
H22: at (-1.87, 2.38, 0.67)
H23: at (-2.15, 0.11, 0.20)